## Bond strengths of COCCCCCS(C)(=O)=O, calculated (isolated molecules, 298.15 K, from a machine-learned potential, ±0.5 kcal/mol)

bond,radicals formed,bond dissociation enthalpy (kcal/mol)
C-S,COCCCCC[S](=O)=O + [CH3],71.6
C-S,[CH2]CCCCOC + C[S](=O)=O,72.6
C-O,[CH3] + CS(=O)(=O)CCCCC[O],83.5
C-O,C[O] + [CH2]CCCCS(C)(=O)=O,86.3
C-C,[CH2]OC + [CH2]CCCS(C)(=O)=O,87.0
C-C,[CH2]CCOC + [CH2]CS(C)(=O)=O,88.8
C-C,[CH2]COC + [CH2]CCS(C)(=O)=O,90.5
C-C,[CH2]CCCOC + [CH2]S(C)(=O)=O,92.9
C-H,CO[CH]CCCCS(C)(=O)=O + [H],95.1
C-H,[CH2]OCCCCCS(C)(=O)=O + [H],96.3
C-H,COCCC[CH]CS(C)(=O)=O + [H],97.5
C-H,COCCCC[CH]S(C)(=O)=O + [H],99.3
C-H,COC[CH]CCCS(C)(=O)=O + [H],99.3
C-H,COCC[CH]CCS(C)(=O)=O + [H],99.4
C-H,[CH2]S(=O)(=O)CCCCCOC + [H],104.4